Computed bonds broken and formed (gas phase, 298.15 K, bond dissociation enthalpies in kJ/mol, ±2 kJ/mol)

CCC(C)NC(=O)c1ccccc1 + water, O -> CC(CO)NC(=O)c1ccccc1 + methane, C
Broken: C-C in CCC(C)NC(=O)c1ccccc1 377, O-H in water, O 496
Formed: C-O in CC(CO)NC(=O)c1ccccc1 402, C-H in methane, C 438
ΔH = 873 - 840 = 33 kJ/mol

CCC(C=O)NC(=O)c1ccccc1 + hydrogen sulfide, S -> O=CS + CCCNC(=O)c1ccccc1
Broken: C-C in CCC(C=O)NC(=O)c1ccccc1 328, S-H in hydrogen sulfide, S 380
Formed: C-S in O=CS 309, C-H in CCCNC(=O)c1ccccc1 389
ΔH = 708 - 698 = 10 kJ/mol